# Hydrolysis of the C(=O)-N bond with O by substituent, calculated (gas phase, 298.15 K, ±0.02 eV)

| substituent | molecule | product | reaction enthalpy (eV) |
| --- | --- | --- | --- |
| methyl | CCC(=O)N(C)CC=O | CCC(=O)O + CNCC=O | 0.228 |
| isopropyl | CC(C)CC(=O)N(C)CC=O | CC(C)CC(=O)O + CNCC=O | 0.233 |
| formyl | CN(CC=O)C(=O)CC=O | CNCC=O + O=CCC(=O)O | 0.295 |
| mercapto | CN(CC=O)C(=O)CS | CNCC=O + O=C(O)CS | 0.297 |
| bromo | CN(CC=O)C(=O)CBr | CNCC=O + O=C(O)CBr | 0.347 |